Geometry (computed, isolated molecules, Å, at the energy minimum):

C[C@H]1CCCC[C@H](Cc2ccccc2)C1, C15H22

37
C[C@H]1CCCC[C@H](Cc2ccccc2)C1 C15H22
H 4.4621 0.9679 -0.2652
C -3.0833 1.0805 0.1978
C 2.5703 1.8965 0.1628
H 2.3080 2.1950 -0.8564
H -1.0503 1.2961 2.0369
H 0.3678 -2.7800 -0.7193
C 1.5841 -1.0294 -0.3041
C 1.3063 1.6746 0.9941
C 2.9899 -0.5295 -0.6454
C 1.3521 -2.3826 -0.9685
H -2.8195 2.1276 0.2802
H -0.4424 -0.3330 1.8080
H -4.9542 1.4823 -0.7681
H 2.1043 -3.1098 -0.6621
C -3.7734 -1.5975 -0.0124
H 3.1287 2.7311 0.5909
C -2.2046 0.1127 0.6892
C 0.5113 -0.0315 -0.7601
H 0.8613 0.4433 -1.6807
H -5.5731 -0.9076 -0.9597
H 0.9680 2.6223 1.4191
H 1.5671 1.0421 1.8493
H 3.7012 -1.3473 -0.5009
H 3.6712 0.3763 1.1780
H 1.4044 -2.2839 -2.0549
C -0.8858 0.5191 1.2856
H -1.8988 -1.9910 0.9567
H 1.5147 -1.1678 0.7811
C -2.5679 -1.2281 0.5778
C -4.6362 -0.6244 -0.5016
C 3.4910 0.6773 0.1413
H -0.3799 1.8442 -0.3089
H -0.3966 -0.5734 -1.0356
H 3.0049 -0.2963 -1.7156
C 0.1213 1.0490 0.2527
C -4.2871 0.7185 -0.3935
H -4.0369 -2.6433 -0.0887

Rotational constants (GHz): 1.200, 0.328, 0.279

C[C@H]1CCCC[C@H](Cc2nnco2)N1, C10H17N3O

31
C[C@H]1CCCC[C@H](Cc2nnco2)N1 C10H17N3O
C 1.6006 1.6022 0.3594
H -1.5385 0.6583 2.1775
O -1.4393 -1.8543 -2.1926
C -0.6379 2.3981 1.2772
N -0.3809 -3.7615 -1.8456
H -2.0116 -1.5929 1.0590
C 1.6246 0.0744 0.3493
H 2.6373 1.9426 0.3424
C -0.8615 0.0463 0.2676
C -0.8077 -2.9275 -2.7233
C 0.8576 2.2247 1.5420
H -1.0730 3.0205 2.0616
H 0.4013 -1.4903 0.7500
N -0.7497 -3.2191 -0.6044
H -2.4628 1.3627 0.8503
H -0.7511 2.9589 0.3440
C -1.8639 -1.1015 0.0974
H -2.8214 -0.7135 -0.2467
H 2.9536 -0.0236 -1.3651
C -1.4527 1.1114 1.1870
H 2.3887 -0.2495 1.0612
H -0.7258 -2.9904 -3.7923
H 2.1009 -1.5352 -1.0267
H 1.2438 -0.1778 -1.7685
N 0.3678 -0.4830 0.8499
C -1.3624 -2.1127 -0.8592
H 1.2776 3.2120 1.7412
H 1.0161 1.6217 2.4384
H 1.1524 1.9658 -0.5712
C 2.0052 -0.4488 -1.0335
H -0.6875 0.4821 -0.7264

Rotational constants (GHz): 1.359, 0.448, 0.382

C[C@H]1CCCC[C@@H](Cc2nnco2)N1, C10H17N3O

31
C[C@H]1CCCC[C@@H](Cc2nnco2)N1 C10H17N3O
H -0.9669 2.1973 2.4279
C 2.6127 -0.1161 -0.5591
C -2.3203 0.8764 0.3626
H -2.2425 -1.6889 -0.4406
C -0.2131 -1.3072 -1.1035
H -1.3392 0.9827 -1.5545
H 5.2621 0.9995 -1.7961
H 0.0487 -1.8065 0.9535
H -0.7335 0.7633 3.4281
C -1.3162 0.3425 1.3921
H 2.3141 -1.1305 1.2476
N 3.2335 1.6116 -1.6978
H 0.2668 -0.6686 -1.8488
H -2.0534 -1.4656 -2.1633
H 2.1994 -2.1385 -0.1917
H -3.3230 0.6058 0.7046
N 0.0611 0.2363 0.9154
H -3.0328 0.5695 -1.6285
H -1.6161 -0.6722 1.6680
C 1.9232 -1.1699 0.2298
C -2.1142 0.3838 -1.0695
O 3.9493 -0.2608 -0.7743
H 0.0244 -2.3422 -1.3682
C 4.2453 0.8524 -1.4834
C 0.4012 -1.0254 0.2727
C -1.3531 1.2012 2.6482
N 2.1478 0.9673 -1.0826
C -1.7216 -1.0900 -1.1942
H -2.3726 1.3081 3.0208
H 0.3110 1.0149 0.3167
H -2.2820 1.9698 0.3682

Rotational constants (GHz): 1.225, 0.406, 0.381

C[C@H]1CCCC[C@](F)(C(=O)N[C@]23CCCC[C@@]2([N+](=O)[O-])NCN3)C1, C16H27FN4O3

51
C[C@H]1CCCC[C@](F)(C(=O)N[C@]23CCCC[C@@]2([N+](=O)[O-])NCN3)C1 C16H27FN4O3
C 0.6952 1.9777 -2.1392
O 2.0144 -2.0767 -3.6040
H 4.1474 0.1729 0.0780
H -3.5639 -2.4802 1.3995
C 1.6102 2.7083 -3.1124
C -4.2388 -1.6685 1.6700
C 2.2248 -0.1165 -2.3528
C -0.3600 -0.9283 3.3466
H -0.1706 -0.7035 -1.3046
N 3.0275 -0.8491 -1.4098
H -1.3699 -2.3827 2.1132
H 2.4152 3.2019 -2.5652
C 3.1122 -0.0346 -0.1895
H 1.9916 1.6350 0.2789
H 3.9349 -1.0654 -1.7934
H -4.9938 -2.0705 2.3466
H -0.1735 1.5943 -2.6749
N 2.4125 1.2016 -0.5355
C -1.2777 -0.6350 0.9426
C -2.4893 0.1623 1.3950
H -2.1083 1.0692 1.8606
N 1.4125 -1.1130 -3.1754
H 1.0396 3.4828 -3.6250
H 3.8131 1.1945 -2.8041
C -0.6677 -1.5585 1.9902
O 0.2367 -0.8546 -3.4136
C -0.1981 0.3176 0.4229
H -3.0150 0.4752 0.4892
H -1.6195 0.7617 3.8607
H 0.4253 -0.1813 3.2371
H -4.2216 0.2604 2.5535
C -2.8964 -0.9648 3.6969
F -1.6661 -1.4690 -0.1246
C -3.4873 -0.5209 2.3365
H 0.0477 -1.7278 3.9682
H 0.3320 2.6454 -1.3563
N 0.3354 -0.0187 -0.7660
H -4.7389 -1.3388 0.7594
H 1.4117 1.2486 -4.6895
H -3.6351 -0.7522 4.4712
H 2.8454 2.2517 -4.8305
H 2.6334 -0.5644 0.6406
H -1.4107 -0.3960 5.1430
C 3.0343 0.6889 -3.3758
C 2.2079 1.7305 -4.1163
C 1.3602 0.7930 -1.4450
H 0.2432 -1.9890 1.5680
C -1.5693 -0.3077 4.0678
O 0.1620 1.2646 1.1161
H -2.7697 -2.0508 3.7034
H 3.5151 -0.0195 -4.0521

Rotational constants (GHz): 0.511, 0.141, 0.135

C[C@H]1CCCC[C@H](N[C@@H](N)C2CCC2)C1, C13H26N2

41
C[C@H]1CCCC[C@H](N[C@@H](N)C2CCC2)C1 C13H26N2
H -0.0766 1.7880 -0.6128
H 1.1462 -3.4761 -0.9872
H 3.3539 2.2458 2.2348
C 0.3047 2.0005 2.6492
C 1.5162 1.2655 0.5185
C -1.0329 -0.2102 -1.8511
H 1.0616 0.1118 -1.9622
H 0.3486 -1.4551 0.5038
C -3.4937 -0.3187 -1.3990
H 1.8665 -1.3830 -0.3597
N 2.6635 1.6220 -0.3117
C -0.9697 -3.2358 -0.8734
H 2.8957 0.8741 -0.9517
H -1.9497 -0.7818 0.0046
H -1.0231 -3.3018 0.2175
C 0.4155 -2.7067 -1.2421
C 0.3321 -0.1232 -1.1708
H -0.9227 -0.6982 -2.8233
H -2.2290 -2.5302 -2.4689
C -2.1359 -0.9262 -1.0639
H -0.3015 2.8393 2.9875
C 2.3719 2.6156 2.5194
H -4.2951 -0.8113 -0.8482
N 0.2718 0.9431 -0.1713
H 1.8101 0.3818 1.0896
H 0.4941 -2.5604 -2.3235
H -3.0690 -2.8603 -0.9692
H -3.5173 0.7441 -1.1578
H -1.0717 -4.2573 -1.2469
H -1.3479 0.8151 -2.0693
H 2.4460 2.4371 -0.8736
H 2.4548 3.6603 2.8141
H -0.3409 1.1448 2.4662
C 1.5505 1.7977 3.5427
C 1.2417 2.4023 1.4869
C -2.1558 -2.4227 -1.3809
H -3.7061 -0.4256 -2.4652
H 1.5012 2.1778 4.5604
C 0.7840 -1.4219 -0.4988
H 0.9452 3.2847 0.9110
H 1.8630 0.7552 3.5760

Rotational constants (GHz): 0.997, 0.300, 0.281

C[C@H]1CCCC[C@@H](N[C@@H](N)C2CCC2)C1, C13H26N2

41
C[C@H]1CCCC[C@@H](N[C@@H](N)C2CCC2)C1 C13H26N2
H 1.2652 -2.2361 1.3938
H 1.7287 0.2415 1.2471
H -1.1498 0.5598 0.4262
H 0.8657 -1.1042 -5.3315
C -1.6533 -1.4003 2.9747
C -1.3579 2.4697 2.6631
H -1.7574 2.6440 3.6621
H 0.0619 1.7854 0.7171
C 0.5892 -1.4702 1.7833
C -0.8391 -2.0114 1.8375
H 2.1934 0.8611 -4.5222
H -2.5798 -1.9652 3.0993
H -0.2231 -1.9724 -3.2471
H 2.0226 -0.9684 -2.8491
H 0.7178 1.5922 -3.8714
C -2.0149 0.0721 2.8126
H -0.0576 0.8719 3.2294
H 0.3131 1.1071 -1.4484
H 3.1709 0.5745 -1.2581
C -0.8640 1.0348 2.5055
H -0.5552 3.1856 2.4862
C -0.0924 -0.9007 -3.3741
C 1.2275 0.6495 -4.0715
N 2.3595 1.1814 -1.2670
C 1.1426 0.3970 -1.4580
H 2.3447 1.6716 -0.3825
H -1.0891 -1.5295 3.9038
H -0.9706 -0.3898 -2.9779
C -0.3201 0.8300 1.0865
H -0.8032 -3.0917 1.9880
C 0.7815 -0.2202 0.9260
H -0.4977 0.0244 -5.4055
C 0.2949 -0.3652 -4.7710
H 0.9281 -1.2639 2.8013
H -2.7516 0.1762 2.0086
H 1.5306 -1.3788 -0.5676
H -2.1534 2.6764 1.9437
H -2.5134 0.4027 3.7276
H -1.3308 -1.8506 0.8751
C 1.1929 -0.2523 -2.8209
N 0.8435 -0.6378 -0.4743

Rotational constants (GHz): 1.018, 0.285, 0.266